Proton affinities, computed (gas phase, 298.15 K, ±0.6 kcal/mol)

C#Cc1nn(C)nc1S:

ion formed	atom	proton affinity (kcal/mol)
C#Cc1nn(C)[nH+]c1S	N	204.1
C#Cc1[nH+]n(C)nc1S	N	203.4
C#Cc1nn(C)nc1[SH2+]	S	182.6

C#Cc1nn[nH]c1OCCC(C)(C)C:

ion formed	atom	proton affinity (kcal/mol)
C#Cc1[nH+]n[nH]c1OCCC(C)(C)C	N	220.8
C#Cc1n[nH+][nH]c1OCCC(C)(C)C	N	210.2
C#Cc1nn[nH]c1[OH+]CCC(C)(C)C	O	176.9

C#Cc1nnc(C(F)(F)F)[nH]1:

ion formed	atom	proton affinity (kcal/mol)
C#Cc1[nH]c(C(F)(F)F)n[nH+]1	N	210.5
C#Cc1n[nH+]c(C(F)(F)F)[nH]1	N	207.7

C#Cc1nnc(CNC(C)=O)nc1NC(=O)CC#N:

ion formed	atom	proton affinity (kcal/mol)
C#Cc1n[nH+]c(CNC(C)=O)nc1NC(=O)CC#N	N	228.3
C#Cc1nnc(CNC(C)=[OH+])nc1NC(=O)CC#N	O	225.0
C#Cc1nnc(CNC(C)=O)[nH+]c1NC(=O)CC#N	N	222.4
C#Cc1[nH+]nc(CNC(C)=O)nc1NC(=O)CC#N	N	215.5
C#Cc1nnc(CNC(C)=O)nc1NC(=[OH+])CC#N	O	212.8

C#Cc1nnc(Cl)n1C(C)c1nccn1CN:

ion formed	atom	proton affinity (kcal/mol)
C#Cc1nnc(Cl)n1C(C)c1[nH+]ccn1CN	N	228.2
C#Cc1[nH+]nc(Cl)n1C(C)c1nccn1CN	N	226.8
C#Cc1n[nH+]c(Cl)n1C(C)c1nccn1CN	N	225.5
C#Cc1nnc(Cl)n1C(C)c1nccn1C[NH3+]	N	213.1

C#Cc1nnc(O)s1:

ion formed	atom	proton affinity (kcal/mol)
C#Cc1[nH+]nc(O)s1	N	211.9
C#Cc1n[nH+]c(O)s1	N	208.6
C#Cc1nnc([OH2+])s1	O	155.7